A distorted molecule: calculated positions (Å) and forces (eV/Å, ±0.009); atoms in the order of the SMILES, hydrogens last

C=C[C@H](C#N)S/C=C/Oc1ccccc1:

Energy above the relaxed shape: 4.26 eV

atom,x (Å),y (Å),z (Å),Fx (eV/Å),Fy (eV/Å),Fz (eV/Å)
C1,-1.81,-1.94,4.26,-3.98,-4.98,6.39
C2,-0.62,-1.66,4.40,6.60,5.66,-5.00
C3,-0.04,-0.66,3.21,0.04,-3.00,0.25
C4,-1.06,-0.31,2.19,-3.03,2.91,-2.32
N5,-1.89,0.21,1.46,3.88,-2.75,3.30
S6,1.27,-1.84,2.36,-1.08,1.92,-0.22
C7,1.79,-0.60,1.22,0.20,1.15,-3.40
C8,1.27,-0.45,-0.10,2.38,-0.32,3.20
O9,1.83,0.40,-1.00,-2.05,0.04,-0.85
C10,0.89,0.78,-2.06,2.94,0.09,-0.39
C11,-0.47,0.86,-1.88,1.66,1.57,-1.65
C12,-1.23,1.44,-2.92,-0.13,-2.68,1.31
C13,-0.64,1.52,-4.13,-4.98,2.82,-2.44
C14,0.66,1.55,-4.21,5.38,0.41,-8.74
C15,1.53,1.13,-3.35,-0.09,-2.08,6.84
H16,-2.55,-1.61,3.70,-2.61,1.38,-2.61
H17,-2.05,-2.53,5.22,-0.88,0.22,-1.72
H18,0.21,-1.91,4.96,0.74,-0.96,1.72
H19,0.51,0.19,3.58,-0.10,0.22,-0.05
H20,2.62,0.09,1.45,-0.72,-0.67,0.16
H21,0.54,-1.09,-0.48,-1.04,-0.69,-0.30
H22,-0.88,0.67,-0.97,-1.25,-0.56,2.53
H23,-2.27,1.39,-2.83,-1.10,0.46,0.13
H24,-1.24,1.84,-5.02,0.55,-0.50,0.99
H25,1.30,1.65,-5.36,-2.51,0.13,3.08
H26,2.54,0.90,-3.49,1.17,0.19,-0.21